**Geometry (calculated, isolated molecules, Å, at the energy minimum)**

27
C12H11F3O
O -1.62 0.81 0.17
C -0.92 0.11 2.39
F -2.51 -1.22 -0.13
C 0.87 0.99 -3.28
F -3.44 0.54 -0.96
H 3.89 -0.42 -2.74
H 0.84 -1.16 2.87
H 0.08 -0.35 4.31
C 2.37 -0.13 -1.25
F -3.53 0.17 1.15
H 2.55 0.58 -4.56
H -1.43 0.95 2.85
C 1.09 0.33 -0.96
H 1.41 -0.09 1.13
C -2.75 0.08 0.08
C 2.90 -0.05 -2.54
C 2.14 0.51 -3.56
H 0.28 1.44 -4.06
C 0.64 0.19 0.43
C -0.58 0.32 0.97
H -2.17 -1.27 3.60
H -0.65 1.30 -1.80
H -1.37 -2.05 2.15
H 2.97 -0.57 -0.46
C -0.04 -0.70 3.30
C 0.34 0.91 -2.00
C -1.37 -1.25 2.88
SMILES: FC(F)(F)O/C(=C\c1ccccc1)C1CC1

24
C10H9F3O2
C -1.38 1.16 -0.45
F 2.29 -0.48 3.49
C -2.37 2.09 -0.46
H 1.26 -3.13 -0.74
C 0.99 -0.94 -0.56
F 0.43 -1.32 2.78
H 0.31 -0.94 -1.39
F 0.54 0.75 3.34
C 0.67 0.05 0.47
C -3.16 1.84 -1.62
C 1.60 -2.27 -0.18
H 2.68 -1.40 -1.91
O -1.51 0.34 -1.54
O 1.63 0.06 1.51
H 1.79 -2.45 0.87
H -2.51 2.86 0.28
H -0.34 1.65 1.33
H -4.03 2.38 -1.95
H 3.19 -0.74 -0.28
H -2.83 0.23 -3.13
C 2.44 -1.25 -0.87
C -0.31 0.96 0.50
C -2.59 0.78 -2.23
C 1.21 -0.24 2.75
SMILES: FC(F)(F)O/C(=C/c1ccco1)C1CC1

24
C10H9F3OS
H -1.06 -3.49 2.26
C 0.90 -1.33 0.63
C -0.22 -2.94 1.88
H -1.24 -1.54 0.52
H -2.28 0.79 1.41
C 0.81 1.48 -2.90
F 1.37 2.49 -3.55
H 1.44 -3.93 2.94
C -1.32 1.16 1.09
F 1.34 0.35 -3.36
C -0.32 -1.87 0.95
H 2.28 -0.22 -0.63
O 1.03 1.67 -1.59
H -0.47 3.05 0.30
C 1.26 -0.25 -0.28
C -0.96 0.99 -0.36
H -0.53 1.06 1.81
F -0.49 1.46 -3.21
H -1.71 0.54 -1.00
C 0.44 0.72 -0.72
S 2.17 -2.14 1.47
C -1.29 2.36 0.19
C 1.08 -3.19 2.26
H -2.23 2.80 -0.12
SMILES: FC(F)(F)O/C(=C/c1cccs1)C1CC1

24
C10H9F3OS
F 2.03 2.05 -1.88
C -1.23 -1.16 2.53
H 1.70 -0.67 -2.38
H -0.94 0.89 -2.67
C -1.21 -0.67 3.86
C -0.37 -0.48 1.69
H -0.81 -1.61 -0.08
O 1.45 0.80 -0.12
H -1.82 -1.07 4.66
C -0.22 -0.78 0.28
F 0.21 2.50 -0.84
C -0.40 -1.25 -2.75
S 0.47 0.75 2.56
C -0.34 0.37 4.01
H 0.24 0.48 -4.00
H -0.12 0.92 4.91
F 2.11 2.84 0.11
C -0.21 0.20 -3.06
H -0.09 -1.98 -3.49
C 0.68 -0.49 -2.05
H -1.85 -1.97 2.19
H -1.28 -1.53 -2.19
C 1.44 2.03 -0.69
C 0.57 -0.17 -0.61
SMILES: FC(F)(F)O/C(=C\c1cccs1)C1CC1

21
C7H6F6O2
F 0.89 -3.87 -0.69
O -1.07 1.18 1.08
C 0.46 0.95 -0.82
F -2.23 2.19 -0.54
C -0.54 -0.98 0.46
H 1.77 2.74 -0.95
H 2.24 -0.26 -0.29
F -0.78 -3.69 0.66
F -2.72 2.49 1.54
C 1.89 0.51 -0.95
H -1.16 -1.35 1.26
C -2.28 1.61 0.66
F -3.17 0.62 0.58
H 1.70 1.97 0.71
C 0.33 -3.10 0.22
C -0.39 0.32 0.21
C 1.57 1.85 -0.36
O 0.08 -1.90 -0.36
F 1.15 -2.99 1.26
H 2.31 0.48 -1.95
H -0.05 1.24 -1.73
SMILES: FC(F)(F)O/C=C(/OC(F)(F)F)C1CC1

21
C7H6F6O2
H -0.63 -2.32 0.47
C 0.66 0.07 0.99
F -1.51 1.64 -2.21
F 3.21 -0.76 1.56
C 2.71 0.40 1.99
C -1.54 -1.33 -1.28
H -2.44 0.17 0.07
F 3.68 1.28 2.06
F 0.11 3.04 -2.06
O -0.21 1.70 -0.40
F 2.24 0.18 3.23
C -1.53 -1.85 0.12
H -0.64 -1.43 -1.86
C -0.28 1.82 -1.74
C -0.31 0.43 0.16
C -1.52 -0.36 -0.12
H -2.46 -1.39 -1.85
H 0.62 -0.84 1.56
O 1.76 0.88 1.17
F 0.51 0.94 -2.36
H -2.44 -2.26 0.52
SMILES: FC(F)(F)O/C=C(\OC(F)(F)F)C1CC1